**Computed bond lengths and angles (gas phase, atoms numbered as in the SMILES, hydrogens last)**

**NS(=O)(=O)[C@H]1CC[C@@H](CCOC(F)(F)F)[C@H](Cl)COC1**

bond	length (Å)
N1-S2	1.647
S2=O3	1.428
S2=O4	1.430
S2-C5	1.784
C5-C6	1.527
C6-C7	1.531
C7-C8	1.546
C8-C9	1.532
C9-C10	1.510
C10-O11	1.439
O11-C12	1.336
C12-F13	1.339
C12-F14	1.320
C12-F15	1.340
C8-C16	1.531
C16-Cl17	1.800
C16-C18	1.527
C18-O19	1.413
O19-C20	1.414
C20-C5	1.527

angle	value (degrees)
N1-S2-O3	107.6
N1-S2-O4	107.6
N1-S2-C5	102.9
O3-S2-O4	121.6
O3-S2-C5	107.6
O4-S2-C5	108.0
S2-C5-C6	108.2
S2-C5-C20	109.7
C6-C5-C20	114.5
C5-C6-C7	114.9
C6-C7-C8	115.4
C7-C8-C9	109.7
C7-C8-C16	111.0
C9-C8-C16	110.6

**NS(=O)(=O)[C@@H]1CC[C@H](CCc2cccc3cnnnc23)CC1**

bond	length (Å)
N1-S2	1.641
S2=O3	1.430
S2=O4	1.432
S2-C5	1.782
C5-C6	1.529
C6-C7	1.525
C7-C8	1.530
C8-C9	1.532
C9-C10	1.531
C10-C11	1.500
C11:C12	1.376
C12:C13	1.415
C13:C14	1.371
C14:C15	1.410
C15:C16	1.409
C16:N17	1.310
N17:N18	1.365
N18:N19	1.287
N19:C20	1.369
C8-C21	1.532
C21-C22	1.530
C22-C5	1.528
C20:C11	1.423
C20:C15	1.401

angle	value (degrees)
N1-S2-O3	110.3
N1-S2-O4	105.9
N1-S2-C5	102.6
O3-S2-O4	120.7
O3-S2-C5	107.1
O4-S2-C5	108.8
S2-C5-C6	109.7
S2-C5-C22	110.9
C6-C5-C22	114.0
C5-C6-C7	110.5
C6-C7-C8	111.5
C7-C8-C9	113.3
C7-C8-C21	108.1
C9-C8-C21	110.3

**NS(=O)(=O)[C@@H]1CC[C@@H](CCc2cccc3cnnnc23)CC1**

bond	length (Å)
N1-S2	1.651
S2=O3	1.430
S2=O4	1.430
S2-C5	1.778
C5-C6	1.524
C6-C7	1.526
C7-C8	1.527
C8-C9	1.525
C9-C10	1.534
C10-C11	1.502
C11:C12	1.377
C12:C13	1.414
C13:C14	1.371
C14:C15	1.410
C15:C16	1.410
C16:N17	1.308
N17:N18	1.370
N18:N19	1.286
N19:C20	1.371
C8-C21	1.527
C21-C22	1.527
C22-C5	1.524
C20:C11	1.422
C20:C15	1.400

angle	value (degrees)
N1-S2-O3	107.6
N1-S2-O4	107.2
N1-S2-C5	103.5
O3-S2-O4	121.3
O3-S2-C5	107.9
O4-S2-C5	107.9
S2-C5-C6	111.7
S2-C5-C22	111.6
C6-C5-C22	111.8
C5-C6-C7	110.0
C6-C7-C8	112.2
C7-C8-C9	110.3
C7-C8-C21	109.7
C9-C8-C21	112.5

**NS(=O)(=O)[C@H]1CC[C@@H](Cc2cccc(/C=C/c3cnnnc3)c2)O1**

bond	length (Å)
N1-S2	1.638
S2=O3	1.430
S2=O4	1.429
S2-C5	1.800
C5-C6	1.530
C6-C7	1.527
C7-C8	1.519
C8-C9	1.523
C9-C10	1.504
C10:C11	1.395
C11:C12	1.391
C12:C13	1.388
C13:C14	1.400
C14-C15	1.466
C15=C16	1.343
C16-C17	1.458
C17:C18	1.389
C18:N19	1.332
N19:N20	1.326
N20:N21	1.322
N21:C22	1.334
C14:C23	1.400
C8-O24	1.437
O24-C5	1.407
C23:C10	1.393
C22:C17	1.389

angle	value (degrees)
N1-S2-O3	110.3
N1-S2-O4	106.6
N1-S2-C5	103.4
O3-S2-O4	121.1
O3-S2-C5	107.1
O4-S2-C5	107.0
S2-C5-C6	113.2
S2-C5-O24	109.0
C6-C5-O24	107.8
C5-C6-C7	102.7
C6-C7-C8	101.9
C7-C8-C9	117.3
C7-C8-O24	104.9
C9-C8-O24	108.4